Conformers (computed, gas phase, atoms numbered as in the SMILES, hydrogens last, ±0.1 kcal/mol)

O=CN(CO)CCl:

| conformer | shape | energy above the lowest (kcal/mol) |
| --- | --- | --- |
| 1 | O1-C2-N3-C4 -3°; C2-N3-C4-O5 73°; N3-C4-O5-H11 -71°; C2-N3-C6-Cl7 103° | 0.00 |
| 2 | O1-C2-N3-C4 -168°; C2-N3-C4-O5 73°; N3-C4-O5-H11 59°; C2-N3-C6-Cl7 -96° | 0.24 |
| 3 | O1-C2-N3-C4 -4°; C2-N3-C4-O5 -64°; N3-C4-O5-H11 69°; C2-N3-C6-Cl7 91°; hydrogen bond O5-H···O1 2.30 Å | 0.73 |
| 4 | O1-C2-N3-C4 -178°; C2-N3-C4-O5 -112°; N3-C4-O5-H11 -149°; C2-N3-C6-Cl7 -104° | 1.94 |
| 5 | O1-C2-N3-C4 -3°; C2-N3-C4-O5 120°; N3-C4-O5-H11 163°; C2-N3-C6-Cl7 99° | 2.54 |

13
O=CN(CO)CCl conformer 1, 0.00 kcal/mol
O 1.7089 -0.2854 1.5011
C 0.5927 -0.6556 1.2017
N -0.1105 -0.1268 0.1630
C 0.4954 0.9812 -0.5578
O 1.5627 0.5699 -1.3613
C -1.3801 -0.6285 -0.2034
Cl -2.7353 0.4332 0.3484
H 0.0629 -1.4585 1.7323
H -0.2619 1.4101 -1.2074
H 0.8147 1.7200 0.1759
H 2.2781 0.3318 -0.7633
H -1.4794 -0.6930 -1.2814
H -1.5483 -1.5982 0.2523

13
O=CN(CO)CCl conformer 2, 0.24 kcal/mol
O -0.4082 -1.8949 1.6240
C 0.1081 -0.8289 1.3936
N -0.2513 0.0053 0.3577
C 0.6004 1.1255 0.0297
O 1.7946 0.7582 -0.6080
C -1.1996 -0.4513 -0.5886
Cl -0.4238 -1.1650 -2.0701
H 0.9075 -0.3988 2.0111
H 0.0111 1.8144 -0.5783
H 0.8949 1.6251 0.9489
H 1.5698 0.2856 -1.4151
H -1.8087 0.3659 -0.9570
H -1.7948 -1.2410 -0.1481

13
O=CN(CO)CCl conformer 3, 0.73 kcal/mol
O -1.5466 -1.5800 0.5380
C -0.7764 -0.7655 1.0021
N -0.1588 0.1908 0.2516
C -0.3953 0.1488 -1.1859
O 0.0975 -1.0080 -1.7894
C 0.8906 0.9674 0.8009
Cl 2.5274 0.2521 0.5474
H -0.5209 -0.7216 2.0696
H -1.4697 0.2470 -1.3390
H 0.1225 0.9942 -1.6301
H -0.4546 -1.7331 -1.4794
H 0.7606 1.0598 1.8740
H 0.9237 1.9481 0.3401

13
O=CN(CO)CCl conformer 4, 1.94 kcal/mol
O -0.8839 1.5004 1.9838
C -0.5149 0.4270 1.5724
N -0.1450 0.1730 0.2767
C 0.2355 -1.1374 -0.1471
O 1.6162 -1.1350 -0.4532
C -0.1721 1.2223 -0.6811
Cl -1.5953 1.0877 -1.7799
H -0.4313 -0.4650 2.2083
H 0.0168 -1.8271 0.6693
H -0.3515 -1.4185 -1.0235
H 1.7795 -1.7774 -1.1458
H 0.7047 1.1809 -1.3161
H -0.2588 2.1692 -0.1638

O=CN(CO)CF:

| conformer | shape | energy above the lowest (kcal/mol) |
| --- | --- | --- |
| 1 | O1-C2-N3-C4 2°; C2-N3-C4-O5 -70°; N3-C4-O5-H11 70°; C2-N3-C6-F7 -103° | 0.00 |
| 2 | O1-C2-N3-C4 3°; C2-N3-C4-O5 66°; N3-C4-O5-H11 -69°; C2-N3-C6-F7 -88° | 0.85 |
| 3 | O1-C2-N3-C4 169°; C2-N3-C4-O5 -77°; N3-C4-O5-H11 -56°; C2-N3-C6-F7 98° | 1.25 |
| 4 | O1-C2-N3-C4 0°; C2-N3-C4-O5 -111°; N3-C4-O5-H11 -172°; C2-N3-C6-F7 -98° | 3.09 |
| 5 | O1-C2-N3-C4 -180°; C2-N3-C4-O5 -105°; N3-C4-O5-H11 -155°; C2-N3-C6-F7 -105° | 3.26 |

13
O=CN(CO)CF conformer 1, 0.00 kcal/mol
O 2.0570 0.9326 -0.2430
C 0.9091 1.1602 0.0762
N -0.0482 0.1940 0.1516
C 0.3649 -1.1725 -0.1253
O 0.6646 -1.3738 -1.4759
C -1.3947 0.5083 0.4393
F -1.7073 0.2010 1.7560
H 0.5409 2.1668 0.3162
H 1.2234 -1.3956 0.5064
H -0.4613 -1.8291 0.1308
H 1.4800 -0.8920 -1.6471
H -2.0656 -0.0740 -0.1877
H -1.5628 1.5741 0.3026

13
O=CN(CO)CF conformer 2, 0.85 kcal/mol
O -0.3887 1.9735 -1.0309
C 0.0387 1.4673 -0.0154
N -0.1039 0.1420 0.2778
C -0.7521 -0.6838 -0.7320
O -0.0114 -0.7950 -1.9093
C 0.6044 -0.4296 1.3600
F 1.8565 -0.8808 0.9765
H 0.5689 2.0355 0.7607
H -0.8617 -1.6828 -0.3206
H -1.7321 -0.2490 -0.9260
H -0.0340 0.0715 -2.3274
H 0.7517 0.3190 2.1357
H 0.0638 -1.2878 1.7508

13
O=CN(CO)CF conformer 3, 1.25 kcal/mol
O -2.2847 -0.8495 0.7099
C -1.0904 -1.0093 0.6646
N -0.2345 -0.3166 -0.1663
C 1.1897 -0.4220 0.0405
O 1.6577 0.3466 1.1182
C -0.7233 0.7906 -0.9011
F -0.4179 1.9828 -0.2346
H -0.5605 -1.7575 1.2694
H 1.4395 -1.4533 0.2756
H 1.6768 -0.1407 -0.8950
H 1.3845 1.2568 0.9729
H -1.8017 0.7175 -0.9841
H -0.2352 0.8546 -1.8703

13
O=CN(CO)CF conformer 4, 3.09 kcal/mol
O 1.9672 1.5508 0.0472
C 1.2596 0.8846 -0.6674
N 0.1632 0.1724 -0.2492
C -0.2229 0.1744 1.1322
O 0.0247 -1.1245 1.6405
C -0.6205 -0.5540 -1.1748
F -1.7511 0.1669 -1.5418
H 1.4289 0.7802 -1.7486
H 0.3801 0.9294 1.6317
H -1.2833 0.4214 1.2079
H -0.3366 -1.1758 2.5276
H -0.0455 -0.7435 -2.0778
H -0.9638 -1.4823 -0.7276

O=CN(CO)COC(F)(F)F:

| conformer | shape | energy above the lowest (kcal/mol) |
| --- | --- | --- |
| 1 | O1-C2-N3-C4 1°; C2-N3-C4-O5 -71°; N3-C4-O5-H15 71°; C2-N3-C6-O7 -107°; N3-C6-O7-C8 -168° | 0.00 |
| 2 | O1-C2-N3-C4 169°; C2-N3-C4-O5 -76°; N3-C4-O5-H15 -57°; C2-N3-C6-O7 98°; N3-C6-O7-C8 171° | 0.80 |
| 3 | O1-C2-N3-C4 -4°; C2-N3-C4-O5 -65°; N3-C4-O5-H15 70°; C2-N3-C6-O7 89°; N3-C6-O7-C8 172° | 0.84 |
| 4 | O1-C2-N3-C4 -178°; C2-N3-C4-O5 -115°; N3-C4-O5-H15 66°; C2-N3-C6-O7 -98°; N3-C6-O7-C8 179° | 1.50 |

17
O=CN(CO)COC(F)(F)F conformer 1, 0.00 kcal/mol
O -0.0492 -1.5482 -2.6666
C 0.5335 -1.0567 -1.7241
N -0.0894 -0.2994 -0.7777
C -1.5244 -0.1069 -0.9120
O -1.8494 0.7385 -1.9768
C 0.6412 0.3745 0.2242
O 0.4298 -0.3195 1.4758
C 0.8444 0.3495 2.5611
F 2.1382 0.6855 2.4844
F 0.1663 1.4885 2.7469
F 0.6702 -0.4153 3.6190
H 1.6139 -1.1683 -1.5591
H -1.8851 0.3590 0.0001
H -1.9797 -1.0884 -1.0312
H -1.6586 0.2492 -2.7834
H 1.7030 0.3569 -0.0125
H 0.2953 1.4011 0.3319

17
O=CN(CO)COC(F)(F)F conformer 2, 0.80 kcal/mol
O 1.2827 1.4446 -2.0906
C 0.9798 1.7503 -0.9642
N 0.0354 1.0980 -0.2009
C -0.0790 1.4057 1.2053
O 0.9333 0.8334 1.9900
C -0.5337 -0.1021 -0.6868
O 0.1726 -1.2094 -0.0579
C -0.3743 -2.4155 -0.2747
F 0.3899 -3.3287 0.2913
F -1.6031 -2.5134 0.2504
F -0.4896 -2.6952 -1.5734
H 1.4114 2.6103 -0.4353
H 0.0077 2.4807 1.3392
H -1.0710 1.0846 1.5290
H 0.9155 -0.1173 1.8487
H -0.3943 -0.1526 -1.7618
H -1.5831 -0.1732 -0.4083

17
O=CN(CO)COC(F)(F)F conformer 3, 0.84 kcal/mol
O -0.8333 -2.8988 0.0865
C -0.3969 -1.9446 -0.5199
N 0.2814 -0.9236 0.0824
C 0.3966 -0.9786 1.5346
O -0.8303 -0.8567 2.1861
C 0.5733 0.2575 -0.6339
O -0.5227 1.1863 -0.4695
C -0.2903 2.4119 -0.9579
F 0.7347 3.0189 -0.3453
F -1.3698 3.1460 -0.7907
F 0.0111 2.3885 -2.2639
H -0.5005 -1.8247 -1.6069
H 0.8840 -1.9203 1.7847
H 1.0158 -0.1431 1.8486
H -1.3169 -1.6682 2.0101
H 1.4810 0.7195 -0.2523
H 0.6829 0.0302 -1.6926

17
O=CN(CO)COC(F)(F)F conformer 4, 1.50 kcal/mol
O 2.0579 -1.6789 0.6173
C 1.7888 -0.5510 0.9518
N 0.6013 0.0825 0.6861
C 0.3692 1.4508 1.0759
O -0.6400 1.5732 2.0451
C -0.3925 -0.5862 -0.0751
O -0.2687 -0.1194 -1.4371
C -1.1241 -0.6818 -2.3007
F -0.9147 -0.1617 -3.4944
F -0.9719 -2.0062 -2.3815
F -2.4030 -0.4648 -1.9650
H 2.4788 0.0849 1.5252
H 1.3202 1.8601 1.4197
H 0.0245 2.0222 0.2181
H -0.3366 1.1598 2.8566
H -0.2079 -1.6554 -0.0380
H -1.3814 -0.3281 0.2959

O=CN(CO)Cc1ccc([N+](=O)[O-])cc1:

| conformer | shape | energy above the lowest (kcal/mol) |
| --- | --- | --- |
| 1 | O1-C2-N3-C4 175°; C2-N3-C4-O5 117°; N3-C4-O5-H19 -66°; C2-N3-C6-C7 96°; N3-C6-C7-C8 106° | 0.00 |
| 2 | O1-C2-N3-C4 -5°; C2-N3-C4-O5 -70°; N3-C4-O5-H19 71°; C2-N3-C6-C7 -132°; N3-C6-C7-C8 -142° | 0.30 |
| 3 | O1-C2-N3-C4 -180°; C2-N3-C4-O5 -116°; N3-C4-O5-H19 60°; C2-N3-C6-C7 85°; N3-C6-C7-C8 -85° | 0.57 |
| 4 | O1-C2-N3-C4 168°; C2-N3-C4-O5 -82°; N3-C4-O5-H19 -65°; C2-N3-C6-C7 94°; N3-C6-C7-C8 108° | 0.74 |